A distorted molecule: computed positions (Å) and forces (meV/Å, ±9); atoms in the order of the SMILES, hydrogens last

CC(=O)ON(C(=O)O)c1ccco1

Energy above the relaxed shape: 4730 meV

atom,x (Å),y (Å),z (Å),Fx (meV/Å),Fy (meV/Å),Fz (meV/Å)
C1,-0.911,-3.175,0.095,-2921,-571,225
C2,-0.070,-1.969,-0.123,735,-3811,3992
O3,0.991,-1.922,0.407,2458,1390,-34
O4,-0.778,-1.115,-0.687,-2314,5888,-2735
N5,-0.197,0.283,-0.917,-642,-3202,-354
C6,0.747,0.196,-1.967,-10146,-18613,1092
O7,0.835,-0.890,-2.638,-123,3562,1391
O8,1.365,1.119,-2.020,10723,15122,-2306
C9,-0.101,1.083,0.208,-3682,-369,-5352
C10,0.713,1.173,1.190,-7682,7998,169
C11,0.093,2.389,1.765,6746,280,7586
C12,-0.876,2.928,1.133,-2506,279,-2066
O13,-1.090,2.099,0.089,169,-1131,-951
H14,-0.434,-3.982,0.624,470,185,274
H15,-1.101,-3.511,-0.898,-572,-691,-769
H16,-1.971,-2.984,0.582,2271,-31,-994
H17,1.980,1.028,-2.766,179,360,65
H18,1.424,0.662,1.443,7477,-5345,2832
H19,0.550,2.847,2.740,-999,-836,-1907
H20,-1.526,3.788,1.289,362,-464,-158